# Calculated geometry (gas phase, Å, at the energy minimum)

## C1CC1[C@H]1CC[C@H](C2CC2)CC1, C12H20

32
C1CC1[C@H]1CC[C@H](C2CC2)CC1 C12H20
H 0.20 1.98 0.12
H -2.88 3.74 1.24
C -1.25 0.55 -0.53
H 0.88 0.80 2.18
H 1.29 -3.48 -3.18
H 1.45 -3.81 -0.10
C -0.92 3.27 2.19
H -1.81 1.27 -1.13
C 0.32 0.27 1.40
C 1.86 -3.44 -1.03
H -0.87 -0.80 -2.18
H 2.87 -3.76 -1.24
C 0.50 -1.27 -0.59
H 2.18 -1.48 -1.98
H -0.20 -1.97 -0.12
H -1.46 3.81 0.10
H 0.11 3.54 2.03
H 1.81 -1.27 1.12
H -1.30 3.48 3.18
H 0.38 0.40 -1.92
C 1.43 -2.07 -1.46
C -0.31 -0.27 -1.41
H 2.00 0.12 0.07
C -1.87 3.43 1.03
C 1.26 -0.55 0.52
C -0.50 1.27 0.59
H -0.37 -0.40 1.92
H -0.12 -3.54 -2.03
H -1.99 -0.12 -0.07
H -2.17 1.47 1.98
C 0.92 -3.27 -2.19
C -1.43 2.06 1.46

Rotational constants (GHz): 2.908, 0.408, 0.376

## COCC(=O)C(=O)CCCO, C7H12O4

23
COCC(=O)C(=O)CCCO C7H12O4
O 0.88 1.07 0.55
C 0.40 -0.37 -1.29
H 1.98 -1.63 -1.89
H -1.34 1.85 -1.41
H 0.07 3.42 0.53
H 0.32 -3.08 -0.76
C -1.02 3.49 0.49
O -1.63 2.22 0.61
H -1.15 -1.13 1.70
H -1.32 3.96 -0.46
H 1.90 -3.18 0.02
H 1.08 -1.52 1.74
H -1.37 4.09 1.32
H -2.03 0.54 -0.45
C 1.54 -1.30 -0.95
O -0.82 -1.52 0.89
C -1.30 1.35 -0.43
C 1.05 -2.53 -0.16
H 2.28 -0.76 -0.37
C 0.07 0.73 -0.28
O -0.24 -0.44 -2.31
H 0.24 -3.08 1.75
C 0.42 -2.18 1.17

Rotational constants (GHz): 1.859, 0.703, 0.627

## N#Cc1ccccc1CCO, C9H9NO

20
N#Cc1ccccc1CCO C9H9NO
O 2.05 -1.90 -0.20
C 0.46 2.22 -0.57
H 1.63 -1.64 0.62
N 1.09 3.02 -1.13
H -1.07 2.62 1.55
C -1.83 0.64 1.88
H 2.57 -1.09 -1.96
C -0.32 1.23 0.10
C -1.08 -1.04 0.32
H 2.43 0.09 -0.66
H -2.42 -1.42 1.95
C -0.31 -0.10 -0.37
H 0.13 -1.40 -1.99
C -1.08 1.59 1.22
H -2.42 0.92 2.74
C -1.83 -0.68 1.43
H 0.57 0.29 -2.28
H -1.08 -2.06 -0.03
C 1.98 -0.80 -1.09
C 0.55 -0.50 -1.53

Rotational constants (GHz): 1.356, 1.083, 0.673

## Nc1ccc(CC(=O)O/N=C\C2CC2)cc1, C12H14N2O2

30
Nc1ccc(CC(=O)O/N=C\C2CC2)cc1 C12H14N2O2
C 1.08 1.15 -1.07
H 0.84 3.25 -0.70
O 1.55 1.72 2.04
C 0.48 -1.26 -2.40
C -0.67 -1.49 2.21
N 0.22 -2.43 -3.12
C 1.92 0.04 -0.96
H 2.31 -1.98 -1.53
H 0.02 -2.03 1.58
H 0.64 -3.25 -2.73
C -0.37 -0.15 -2.51
C 1.36 2.40 -0.27
H -0.82 0.11 0.68
H -1.77 0.69 3.59
H -0.46 -1.54 3.27
H -1.26 -0.22 -3.11
C -0.07 1.03 -1.85
H -0.75 1.87 -1.93
C -2.09 -1.34 1.78
C -1.15 -0.16 1.67
O -0.44 2.43 1.22
N -1.01 2.16 2.52
C 1.63 -1.14 -1.62
H -2.85 -1.30 2.54
H -0.75 -2.58 -3.34
C -1.32 0.93 2.63
H 2.42 2.61 -0.23
H -2.39 -1.80 0.85
H 2.81 0.11 -0.34
C 0.88 2.16 1.14

Rotational constants (GHz): 0.752, 0.415, 0.323

## COCN(C)C(=O)C[Si](C)(C)C, C8H19NO2Si

31
COCN(C)C(=O)C[Si](C)(C)C C8H19NO2Si
O -1.60 -1.57 0.06
C 1.32 -1.86 1.63
H -3.36 -0.17 -0.22
H -1.37 2.41 -1.58
C 3.34 -1.26 -0.60
H 3.57 -0.64 -1.47
H 0.77 1.37 0.99
H 3.33 -2.30 -0.93
H -0.95 1.23 -2.84
H 0.39 -2.14 -1.38
C -2.50 1.23 1.71
H 0.16 1.56 -1.50
H 2.44 1.14 1.51
O -2.94 1.73 0.46
C -2.90 0.76 -0.55
C -1.01 -0.77 -0.65
C 1.75 1.01 0.67
H 2.10 1.66 -0.14
H 1.34 -2.91 1.36
H -2.59 2.04 2.43
C -0.89 1.45 -1.78
H -3.12 0.39 2.03
H 0.62 -0.53 -2.07
H 4.15 -1.15 0.12
H -1.47 0.89 1.66
H -3.45 1.19 -1.39
C 0.37 -1.07 -1.16
H 2.04 -1.69 2.43
Si 1.70 -0.79 0.16
N -1.56 0.45 -0.97
H 0.32 -1.64 2.01

Rotational constants (GHz): 1.283, 0.472, 0.458